**Calculated conformers (gas phase, atoms numbered as in the SMILES, hydrogens last, from a machine-learned potential, ±0.4 kJ/mol)**

C[S@](=O)[C@H](O)[C@@H](O)CB(O)O

| conformer | shape | ΔE (kJ/mol) |
| --- | --- | --- |
| 1 | C1-S2-C4-O5 71°; S2-C4-O5-H16 36°; S2-C4-C6-O7 -179°; C4-C6-O7-H18 -51°; C4-C6-C8-B9 -175°; hydrogen bond O5-H···O3 1.99 Å; hydrogen bond O11-H···O7 1.93 Å | 0.0 |
| 2 | C1-S2-C4-O5 71°; S2-C4-O5-H16 33°; S2-C4-C6-O7 77°; C4-C6-O7-H18 44°; C4-C6-C8-B9 71°; hydrogen bond O5-H···O3 1.98 Å; hydrogen bond O7-H···O5 2.16 Å | 15.5 |
| 3 | C1-S2-C4-O5 -67°; S2-C4-O5-H16 -84°; S2-C4-C6-O7 74°; C4-C6-O7-H18 -89°; C4-C6-C8-B9 -178°; hydrogen bond O5-H···O7 2.12 Å | 18.7 |
| 4 | C1-S2-C4-O5 -59°; S2-C4-O5-H16 93°; S2-C4-C6-O7 178°; C4-C6-O7-H18 -55°; C4-C6-C8-B9 -54°; hydrogen bond O11-H···O3 1.85 Å | 21.0 |
| 5 | C1-S2-C4-O5 -67°; S2-C4-O5-H16 155°; S2-C4-C6-O7 53°; C4-C6-O7-H18 56°; C4-C6-C8-B9 46°; hydrogen bond O5-H···O10 2.15 Å | 45.3 |

C[S@](=O)[C@@H](O)[C@H](O)CB(O)O

| conformer | shape | ΔE (kJ/mol) |
| --- | --- | --- |
| 1 | C1-S2-C4-O5 43°; S2-C4-O5-H16 83°; S2-C4-C6-O7 -73°; C4-C6-O7-H18 56°; C4-C6-C8-B9 69°; hydrogen bond O5-H···O7 2.23 Å; hydrogen bond O7-H···O3 1.85 Å; hydrogen bond O11-H···O7 1.96 Å | 0.0 |
| 2 | C1-S2-C4-O5 77°; S2-C4-O5-H16 29°; S2-C4-C6-O7 -168°; C4-C6-O7-H18 47°; C4-C6-C8-B9 175°; hydrogen bond O5-H···O3 1.91 Å; hydrogen bond O7-H···O5 2.21 Å; hydrogen bond O10-H···O7 1.92 Å | 14.8 |
| 3 | C1-S2-C4-O5 144°; S2-C4-O5-H16 -32°; S2-C4-C6-O7 -67°; C4-C6-O7-H18 -44°; C4-C6-C8-B9 -70°; hydrogen bond O5-H···O3 1.96 Å; hydrogen bond O7-H···O5 2.17 Å | 22.3 |
| 4 | C1-S2-C4-O5 169°; S2-C4-O5-H16 -48°; S2-C4-C6-O7 -31°; C4-C6-O7-H18 -81°; C4-C6-C8-B9 68°; hydrogen bond O7-H···O11 1.96 Å | 24.8 |
| 5 | C1-S2-C4-O5 83°; S2-C4-O5-H16 23°; S2-C4-C6-O7 68°; C4-C6-O7-H18 70°; C4-C6-C8-B9 -178°; hydrogen bond O5-H···O3 1.85 Å; hydrogen bond O10-H···O7 1.98 Å | 27.8 |

C[S@](=O)[C@H](O)[C@H](O)CBr

| conformer | shape | ΔE (kJ/mol) |
| --- | --- | --- |
| 1 | C1-S2-C4-O5 75°; S2-C4-O5-H14 31°; S2-C4-C6-O7 -51°; C4-C6-O7-H16 -171°; C4-C6-C8-Br9 179°; hydrogen bond O5-H···O3 1.91 Å | 0.0 |
| 2 | C1-S2-C4-O5 75°; S2-C4-O5-H14 32°; S2-C4-C6-O7 -47°; C4-C6-O7-H16 -78°; C4-C6-C8-Br9 69°; hydrogen bond O5-H···O3 1.94 Å | 0.2 |
| 3 | C1-S2-C4-O5 -143°; S2-C4-O5-H14 -84°; S2-C4-C6-O7 64°; C4-C6-O7-H16 -65°; C4-C6-C8-Br9 -63°; hydrogen bond O5-H···O7 2.20 Å; hydrogen bond O7-H···O3 1.90 Å | 7.5 |
| 4 | C1-S2-C4-O5 66°; S2-C4-O5-H14 37°; S2-C4-C6-O7 73°; C4-C6-O7-H16 45°; C4-C6-C8-Br9 -63°; hydrogen bond O5-H···O3 2.03 Å; hydrogen bond O7-H···O5 2.21 Å | 10.9 |
| 5 | C1-S2-C4-O5 -77°; S2-C4-O5-H14 -64°; S2-C4-C6-O7 -67°; C4-C6-O7-H16 50°; C4-C6-C8-Br9 59°; hydrogen bond O7-H···O3 1.87 Å | 15.1 |

C[S@](=O)[C@H](O)[C@@H](O)CBr

| conformer | shape | ΔE (kJ/mol) |
| --- | --- | --- |
| 1 | C1-S2-C4-O5 -161°; S2-C4-O5-H14 -86°; S2-C4-C6-O7 74°; C4-C6-O7-H16 -68°; C4-C6-C8-Br9 70°; hydrogen bond O5-H···O7 2.08 Å; hydrogen bond O7-H···O3 1.90 Å | 0.0 |
| 2 | C1-S2-C4-O5 -71°; S2-C4-O5-H14 -79°; S2-C4-C6-O7 -74°; C4-C6-O7-H16 53°; C4-C6-C8-Br9 62°; hydrogen bond O7-H···O3 1.92 Å | 6.4 |
| 3 | C1-S2-C4-O5 -67°; S2-C4-O5-H14 -83°; S2-C4-C6-O7 76°; C4-C6-O7-H16 174°; C4-C6-C8-Br9 -175°; hydrogen bond O5-H···O7 2.09 Å | 8.4 |
| 4 | C1-S2-C4-O5 -161°; S2-C4-O5-H14 -87°; S2-C4-C6-O7 74°; C4-C6-O7-H16 -69°; C4-C6-C8-Br9 174°; hydrogen bond O5-H···O7 2.09 Å; hydrogen bond O7-H···O3 1.92 Å | 9.9 |
| 5 | C1-S2-C4-O5 -64°; S2-C4-O5-H14 -138°; S2-C4-C6-O7 153°; C4-C6-O7-H16 83°; C4-C6-C8-Br9 -70°; hydrogen bond O5-H···O7 2.01 Å | 11.4 |

C[S@](=O)[C@@H](O)[C@@H](O)CBr

| conformer | shape | ΔE (kJ/mol) |
| --- | --- | --- |
| 1 | C1-S2-C4-O5 78°; S2-C4-O5-H14 27°; S2-C4-C6-O7 67°; C4-C6-O7-H16 177°; C4-C6-C8-Br9 -180°; hydrogen bond O5-H···O3 1.87 Å | 0.0 |
| 2 | C1-S2-C4-O5 77°; S2-C4-O5-H14 28°; S2-C4-C6-O7 64°; C4-C6-O7-H16 80°; C4-C6-C8-Br9 -67°; hydrogen bond O5-H···O3 1.88 Å | 0.1 |
| 3 | C1-S2-C4-O5 140°; S2-C4-O5-H14 -29°; S2-C4-C6-O7 62°; C4-C6-O7-H16 177°; C4-C6-C8-Br9 -179°; hydrogen bond O5-H···O3 1.91 Å | 0.8 |
| 4 | C1-S2-C4-O5 144°; S2-C4-O5-H14 -34°; S2-C4-C6-O7 61°; C4-C6-O7-H16 84°; C4-C6-C8-Br9 -68°; hydrogen bond O5-H···O3 1.96 Å | 3.5 |
| 5 | C1-S2-C4-O5 97°; S2-C4-O5-H14 7°; S2-C4-C6-O7 -61°; C4-C6-O7-H16 -49°; C4-C6-C8-Br9 57°; hydrogen bond O5-H···O3 1.76 Å | 5.4 |

C[S@](=O)[C@H](O)[C@H](O)CC1CCC1

| conformer | shape | ΔE (kJ/mol) |
| --- | --- | --- |
| 1 | C1-S2-C4-O5 74°; S2-C4-O5-H17 32°; S2-C4-C6-O7 -47°; C4-C6-O7-H19 -166°; C4-C6-C8-C9 -175°; hydrogen bond O5-H···O3 1.92 Å | 0.0 |
| 2 | C1-S2-C4-O5 73°; S2-C4-O5-H17 32°; S2-C4-C6-O7 -42°; C4-C6-O7-H19 -162°; C4-C6-C8-C9 -66°; hydrogen bond O5-H···O3 1.90 Å | 3.4 |
| 3 | C1-S2-C4-O5 -76°; S2-C4-O5-H17 -73°; S2-C4-C6-O7 -69°; C4-C6-O7-H19 53°; C4-C6-C8-C9 -177°; hydrogen bond O7-H···O3 1.88 Å | 4.2 |
| 4 | C1-S2-C4-O5 -147°; S2-C4-O5-H17 -88°; S2-C4-C6-O7 67°; C4-C6-O7-H19 -67°; C4-C6-C8-C9 -171°; hydrogen bond O5-H···O7 2.13 Å; hydrogen bond O7-H···O3 1.94 Å | 7.5 |
| 5 | C1-S2-C4-O5 -147°; S2-C4-O5-H17 -87°; S2-C4-C6-O7 65°; C4-C6-O7-H19 -67°; C4-C6-C8-C9 -65°; hydrogen bond O5-H···O7 2.14 Å; hydrogen bond O7-H···O3 1.93 Å | 7.8 |